Tautomeric equilibria (calculated, gas phase, 298.15 K, machine-learned potential, ±0.016 eV)

tautomer A	tautomer B	ΔH (A to B) (eV)	ΔG (A to B) (eV)	B at equilibrium (%)
OCc1nc(Br)c[nH]1	OCc1ncc(Br)[nH]1	0.069	0.071	6